**Dissociation curves (computed, gas phase, molecules kept rigid in the shapes that they have in contact, zero with the same shapes far apart, ±0.004 eV)**

**O=C/C=C/Cl and CN(C)C (trimethylamine), H···N**

| distance (Å) | interaction energy (eV) |
| --- | --- |
| 1.79 | -0.114 |
| 1.99 | -0.219 |
| 2.19 | -0.243 |
| 2.39 | -0.230 |
| 2.59 | -0.203 |
| 2.89 | -0.158 |
| 3.19 | -0.120 |
| 3.69 | -0.075 |
| 4.19 | -0.048 |
| 5.19 | -0.023 |
| 6.19 | -0.012 |
| 8.19 | -0.005 |

**CC(=O)C(C)C and c1ccncc1 (pyridine), C···C**

| distance (Å) | interaction energy (eV) |
| --- | --- |
| 2.94 | -0.102 |
| 3.14 | -0.186 |
| 3.34 | -0.205 |
| 3.54 | -0.194 |
| 3.74 | -0.172 |
| 4.04 | -0.135 |
| 4.34 | -0.103 |
| 4.84 | -0.064 |
| 5.34 | -0.041 |
| 6.34 | -0.019 |
| 7.34 | -0.010 |
| 9.34 | -0.004 |